## Calculated conformers (isolated molecules, atoms numbered as in the SMILES, hydrogens last, ±0.1 kcal/mol)

### O=C(N[C@H]1CC[C@@H](/N=N/c2ccccn2)NC1)C1CCCCC1

{"conformer": "1", "shape": "O1-C2-N3-C4 -1°; C2-N3-C4-C5 155°; C6-C7-N8-N9 -89°; N8-N9-C10-C11 34°; O1-C2-C18-C19 -66°; N3 on C4 equatorial; N8 on C7 axial; C2 on C18 equatorial", "delta_e_kcal_per_mol": 0.00}
{"conformer": "2", "shape": "O1-C2-N3-C4 5°; C2-N3-C4-C5 77°; C6-C7-N8-N9 -94°; N8-N9-C10-C11 -16°; O1-C2-C18-C19 165°; N3 on C4 equatorial; N8 on C7 axial; C2 on C18 equatorial", "delta_e_kcal_per_mol": 1.83}
{"conformer": "3", "shape": "O1-C2-N3-C4 1°; C2-N3-C4-C5 -61°; C6-C7-N8-N9 -73°; N8-N9-C10-C11 -32°; O1-C2-C18-C19 -65°; N3 on C4 equatorial; N8 on C7 axial; C2 on C18 equatorial", "delta_e_kcal_per_mol": 1.86}
{"conformer": "4", "shape": "O1-C2-N3-C4 5°; C2-N3-C4-C5 79°; C6-C7-N8-N9 -103°; N8-N9-C10-C11 15°; O1-C2-C18-C19 -55°", "delta_e_kcal_per_mol": 3.38}
{"conformer": "5", "shape": "O1-C2-N3-C4 -175°; C2-N3-C4-C5 -66°; C6-C7-N8-N9 -96°; N8-N9-C10-C11 151°; O1-C2-C18-C19 -64°; N3 on C4 equatorial; N8 on C7 axial; C2 on C18 equatorial", "delta_e_kcal_per_mol": 4.46}

### CC(=O)C[N@]1C[C@H]1c1ccc(Cl)cc1

{"conformer": "1", "shape": "C1-C2-C4-N5 22°; C2-C4-N5-C6 154°; C6-C7-C8-C9 -132°", "delta_e_kcal_per_mol": 0.00}
{"conformer": "2", "shape": "C1-C2-C4-N5 27°; C2-C4-N5-C6 154°; C6-C7-C8-C9 48°", "delta_e_kcal_per_mol": 0.00}
{"conformer": "3", "shape": "C1-C2-C4-N5 -29°; C2-C4-N5-C6 -88°; C6-C7-C8-C9 53°", "delta_e_kcal_per_mol": 0.60}
{"conformer": "4", "shape": "C1-C2-C4-N5 164°; C2-C4-N5-C6 148°; C6-C7-C8-C9 -124°", "delta_e_kcal_per_mol": 1.64}